## Acidities, calculated (gas phase, 298.15 K, from a machine-learned potential, ±2 kJ/mol)

### CC(=O)NC(O)C(=O)OCS(C)(=O)=O

ion formed	atom	deprotonation enthalpy (kJ/mol)
CC(=O)[N-]C(O)C(=O)OCS(C)(=O)=O	N	1413
CC(=O)NC([O-])C(=O)OCS(C)(=O)=O	O	1441
CC(=O)N[C-](O)C(=O)OCS(C)(=O)=O	C	1466
[CH2-]S(=O)(=O)COC(=O)C(O)NC(C)=O	C	1470
[CH2-]C(=O)NC(O)C(=O)OCS(C)(=O)=O	C	1483
CC(=O)NC(O)C(=O)O[CH-]S(C)(=O)=O	C	1493

### O=CC(Cc1ccccc1)c1cccs1

ion formed	atom	deprotonation enthalpy (kJ/mol)
O=C[C-](Cc1ccccc1)c1cccs1	C	1433

### CC(C)COC(=O)C(N)S(C)(=O)=O

ion formed	atom	deprotonation enthalpy (kJ/mol)
CC(C)COC(=O)[C-](N)S(C)(=O)=O	C	1456
[CH2-]S(=O)(=O)C(N)C(=O)OCC(C)C	C	1494

### CS(=O)(=O)C1CCCC(c2ccccc2)C1

ion formed	atom	deprotonation enthalpy (kJ/mol)
[CH2-]S(=O)(=O)C1CCCC(c2ccccc2)C1	C	1524
CS(=O)(=O)[C-]1CCCC(c2ccccc2)C1	C	1534